Car of single atoms of H, Na and O, Na18H4O4, computed:

Start (Å):
Na -6.20 0.05 0.07
Na -4.40 0.01 0.02
Na -2.56 -0.03 0.05
Na -0.74 -0.05 -0.09
Na 1.12 -0.04 -0.01
Na 2.91 -0.02 -0.03
Na 4.74 0.00 -0.02
Na 6.26 0.23 -0.01
Na 6.37 2.21 0.04
Na 4.67 2.51 0.06
Na 2.96 2.72 0.06
Na 2.16 4.36 -0.00
Na 0.88 4.92 -0.00
Na -1.03 4.97 0.11
Na -2.66 4.68 -0.00
Na -3.46 3.08 -0.04
Na -5.13 2.46 0.11
Na -6.17 1.73 0.07
O -1.95 -1.89 0.03
O -5.37 -1.89 -0.04
O -4.59 -3.44 -0.02
O -2.87 -3.35 0.02
H 5.49 -1.81 -0.02
H 1.93 -1.90 -0.09
H 2.90 -3.33 0.05
H 4.53 -3.45 0.01

Relaxed: Na18H2O4 and H2 (hydrogen)
Energy released: 68.8 eV, ±2%

Heated to 2200 K, 1.5 ps at each temperature: Na13O3, Na3O, 2 HNa and H2 (hydrogen)

---

Car of single atoms of S, S26:

Start (Å):
S (-7.85, -0.05, -0.09); S (-5.52, 0.01, -0.02); S (-3.16, -0.05, -0.06); S (-0.91, 0.12, -0.05); S (1.31, 0.00, -0.05); S (3.64, 0.06, 0.00); S (5.96, -0.02, 0.01); S (7.84, 0.44, 0.01); S (7.73, 2.77, -0.02); S (5.79, 3.22, -0.00); S (3.74, 3.38, -0.08); S (2.71, 5.46, -0.03); S (0.95, 6.22, 0.00); S (-1.45, 6.25, -0.08); S (-3.35, 5.67, -0.01); S (-4.30, 3.77, 0.20); S (-6.29, 3.11, 0.11); S (-7.87, 2.30, 0.05); S (-2.54, -2.35, 0.01); S (-6.85, -2.34, -0.06); S (-5.75, -4.23, -0.00); S (-3.50, -4.30, 0.03); S (6.94, -2.37, -0.04); S (2.40, -2.23, 0.02); S (3.59, -4.31, 0.01); S (5.79, -4.23, 0.08)

Relaxed: S7, S6, S4 and 3 S3
Energy released: 16.6 eV, ±2%

Heated to 2200 K, 1.5 ps at each temperature: S6, S4, 2 S3 and 5 S2

---

Spiral of single atoms of O and Si, Si14O15:

Start (Å):
O (-0.51, 1.11, 0.03); Si (-1.83, 0.03, -0.05); O (-1.41, -1.73, 0.00); Si (0.18, -2.69, -0.04); O (2.02, -2.35, -0.01); Si (3.30, -1.04, 0.05); O (3.62, 0.72, 0.02); Si (3.17, 2.45, -0.10); O (1.73, 3.75, -0.04); Si (-0.02, 4.51, -0.12); O (-1.73, 4.28, -0.07); Si (-3.42, 3.57, 0.02); O (-4.71, 2.07, 0.10); Si (-5.24, 0.34, -0.04); O (-5.33, -1.52, 0.01); Si (-4.71, -3.30, -0.04); O (-3.57, -4.75, 0.04); Si (-2.14, -5.64, 0.07); O (-0.25, -6.21, 0.07); Si (1.60, -6.31, 0.04); O (3.48, -5.85, -0.02); Si (5.00, -4.63, 0.05); O (6.22, -3.27, 0.02); Si (6.92, -1.49, 0.01); O (7.34, 0.29, 0.01); Si (7.21, 2.09, -0.02); O (6.49, 3.95, 0.16); Si (5.40, 5.45, 0.01); O (3.96, 6.77, 0.01)

Relaxed: Si14O15
Energy released: 3659 kJ/mol, ±2%